# Conformers, computed (gas phase, atoms numbered as in the SMILES, hydrogens last, from a machine-learned potential, ±0.004 eV)

## C=C(C)CNC(=O)[C@H](N)C(C)C

| conformer | shape | relative energy (eV) |
| --- | --- | --- |
| 1 | C1-C2-C4-N5 -122°; C2-C4-N5-C6 -107°; C4-N5-C6-O7 0°; N5-C6-C8-N9 -13°; C6-C8-N9-H22 156°; hydrogen bond N5-H···N9 2.12 Å | 0.000 |
| 2 | C1-C2-C4-N5 122°; C2-C4-N5-C6 100°; C4-N5-C6-O7 4°; N5-C6-C8-N9 -9°; C6-C8-N9-H22 157° | 0.002 |
| 3 | C1-C2-C4-N5 -111°; C2-C4-N5-C6 -99°; C4-N5-C6-O7 0°; N5-C6-C8-N9 22°; C6-C8-N9-H22 75° | 0.039 |
| 4 | C1-C2-C4-N5 112°; C2-C4-N5-C6 -87°; C4-N5-C6-O7 -10°; N5-C6-C8-N9 11°; C6-C8-N9-H22 -163° | 0.050 |

## OB(O)C[SiH2]Br

| conformer | shape | relative energy (eV) |
| --- | --- | --- |
| 1 | H7-O1-B2-O3 174°; O1-B2-O3-H8 -1°; O1-B2-C4-Si5 62°; B2-C4-Si5-Br6 -65° | 0.000 |
| 2 | H7-O1-B2-O3 -179°; O1-B2-O3-H8 2°; O1-B2-C4-Si5 -68°; B2-C4-Si5-Br6 -57° | 0.075 |
| 3 | H7-O1-B2-O3 178°; O1-B2-O3-H8 175°; O1-B2-C4-Si5 -119°; B2-C4-Si5-Br6 -66° | 0.125 |
| 4 | H7-O1-B2-O3 -1°; O1-B2-O3-H8 3°; O1-B2-C4-Si5 -65°; B2-C4-Si5-Br6 -49° | 0.152 |